**Tautomeric equilibria, computed (gas phase, 298.15 K, from a machine-learned potential, ±2 kJ/mol)**

{"tautomer_a": "CC(C)(C)C1CCCCC1=C(O)O", "tautomer_b": "CC(C)(C)C1CCCCC1C(=O)O", "delta_h_a_to_b_kj_per_mol": -109.7, "delta_g_a_to_b_kj_per_mol": -107.1}
{"tautomer_a": "CC#CC(C=CC1CO1)=CO", "tautomer_b": "CC#CC(C=O)C=CC1CO1", "delta_h_a_to_b_kj_per_mol": 19.3, "delta_g_a_to_b_kj_per_mol": 16.7}